## Calculated deprotonation enthalpies (gas phase, 298.15 K, from a machine-learned potential, ±0.4 kcal/mol)

### NC(=O)C(Br)CO

ion formed,atom,deprotonation enthalpy (kcal/mol)
[NH-]C(=O)C(Br)CO,N,346.1
NC(=O)C(Br)C[O-],O,349.6
NC(=O)[C-](Br)CO,C,358.6

### NCCC(Br)C(=O)O

ion formed,atom,deprotonation enthalpy (kcal/mol)
NCCC(Br)C(=O)[O-],O,332.3
NCC[C-](Br)C(=O)O,C,358.7